## Calculated deprotonation enthalpies of CCCC(N)c1ccc(Cl)cc1 (gas phase, 298.15 K, machine-learned potential, ±2 kJ/mol)

ion formed	atom	deprotonation enthalpy (kJ/mol)
CCCC([NH-])c1ccc(Cl)cc1	N	1604.3